Heats of reaction, calculated (gas phase, 298.15 K, machine-learned potential, ±3 kJ/mol):

reaction: type; ΔH (kJ/mol); ΔG (kJ/mol)
NS(=O)(=O)CCO + ClCl (chlorine) → NS(=O)(=O)C(Cl)CO + Cl (hydrogen chloride): chlorination of a saturated carbon; -104.9; -102.1
NS(=O)(=O)CCO + ClCl (chlorine) → NS(=O)(=O)CC(O)Cl + Cl (hydrogen chloride): chlorination of a saturated carbon; -133.9; -129.7
NS(=O)(=O)CCO + C (methane) → CCO (ethanol) + CS(N)(=O)=O: exchange of groups with methane; 18.5; 7.4
NS(=O)(=O)CCO → NS(=O)(=O)CC=O + [H][H] (hydrogen): loss of hydrogen from the alcohol; 92.3; 51.6
NS(=O)(=O)CCO + C (methane) → CCS(N)(=O)=O + CO (methanol): exchange of groups with methane; 26.9; 16.5
NS(=O)(=O)CCO → C=CS(N)(=O)=O + O (water): loss of water; 56.8; 8.6
NS(=O)(=O)CCc1ccccc1 + O[N+](=O)[O-] (nitric acid) → NS(=O)(=O)CCc1ccc([N+](=O)[O-])cc1 + O (water): nitration of the aromatic ring with nitric acid; -125.1; -119.7
NS(=O)(=O)CCc1ccccc1 + ClCl (chlorine) → NS(=O)(=O)CC(Cl)c1ccccc1 + Cl (hydrogen chloride): chlorination of a saturated carbon; -117.2; -115.6
NS(=O)(=O)CCc1ccccc1 + C (methane) → CCc1ccccc1 (ethylbenzene) + CS(N)(=O)=O: exchange of groups with methane; 16.7; 3.2
NS(=O)(=O)CCc1ccccc1 + O[N+](=O)[O-] (nitric acid) → NS(=O)(=O)CCc1cccc([N+](=O)[O-])c1 + O (water): nitration of the aromatic ring with nitric acid; -125.3; -119.6
NS(=O)(=O)CCc1ccccc1 + ClCl (chlorine) → NS(=O)(=O)C(Cl)Cc1ccccc1 + Cl (hydrogen chloride): chlorination of a saturated carbon; -111.1; -106.5
NS(=O)(=O)CCc1ccccc1 + ClCl (chlorine) → NS(=O)(=O)CCc1ccccc1Cl + Cl (hydrogen chloride): chlorination of the aromatic ring; -126.0; -123.4
NS(=O)(=O)CCc1ccccc1 + C (methane) → CCS(N)(=O)=O + Cc1ccccc1 (toluene): exchange of groups with methane; 12.3; -2.8
NS(=O)(=O)CCc1ccccc1 + ClCl (chlorine) → NS(=O)(=O)CCc1cccc(Cl)c1 + Cl (hydrogen chloride): chlorination of the aromatic ring; -122.0; -120.1
NS(=O)(=O)CO + ClCl (chlorine) → NS(=O)(=O)C(O)Cl + Cl (hydrogen chloride): chlorination of a saturated carbon; -116.5; -113.0
NS(=O)(=O)CO → NS(=O)(=O)C=O + [H][H] (hydrogen): loss of hydrogen from the alcohol; 108.7; 71.0
NS(=O)(=O)COC(F)(F)F + ClCl (chlorine) → NS(=O)(=O)C(Cl)OC(F)(F)F + Cl (hydrogen chloride): chlorination of a saturated carbon; -108.2; -104.4